Bond lengths and angles, calculated (isolated molecules, atoms numbered as in the SMILES, hydrogens last)

N[C@@]1(C(F)(F)F)CCCCN1:

| bond | length (Å) |
| --- | --- |
| N1-C2 | 1.447 |
| C2-C3 | 1.535 |
| C3-F4 | 1.342 |
| C3-F5 | 1.333 |
| C3-F6 | 1.340 |
| C2-C7 | 1.535 |
| C7-C8 | 1.526 |
| C8-C9 | 1.524 |
| C9-C10 | 1.523 |
| C10-N11 | 1.465 |
| N11-C2 | 1.456 |

| angle | value (degrees) |
| --- | --- |
| N1-C2-C3 | 110.8 |
| N1-C2-C7 | 109.4 |
| N1-C2-N11 | 107.5 |
| C3-C2-C7 | 109.2 |
| C3-C2-N11 | 106.3 |
| C7-C2-N11 | 113.7 |
| C2-C3-F4 | 112.0 |
| C2-C3-F5 | 112.3 |
| C2-C3-F6 | 110.8 |
| F4-C3-F5 | 107.2 |
| F4-C3-F6 | 107.1 |
| F5-C3-F6 | 107.1 |
| C2-C7-C8 | 110.7 |
| C7-C8-C9 | 110.6 |

OCCCc1nn(B(O)OCO)nc1Cl:

| bond | length (Å) |
| --- | --- |
| O1-C2 | 1.422 |
| C2-C3 | 1.515 |
| C3-C4 | 1.534 |
| C4-C5 | 1.486 |
| C5:N6 | 1.324 |
| N6:N7 | 1.338 |
| N7-B8 | 1.491 |
| B8-O9 | 1.348 |
| B8-O10 | 1.338 |
| O10-C11 | 1.429 |
| C11-O12 | 1.381 |
| N7:N13 | 1.341 |
| N13:C14 | 1.319 |
| C14-Cl15 | 1.701 |
| C14:C5 | 1.410 |

| angle | value (degrees) |
| --- | --- |
| O1-C2-C3 | 108.1 |
| C2-C3-C4 | 113.1 |
| C3-C4-C5 | 111.9 |
| C4-C5-N6 | 122.6 |
| C4-C5-C14 | 130.6 |
| N6-C5-C14 | 106.6 |
| C5-N6-N7 | 105.8 |
| N6-N7-B8 | 125.6 |
| N6-N7-N13 | 113.8 |
| B8-N7-N13 | 120.5 |
| N7-B8-O9 | 116.4 |
| N7-B8-O10 | 123.5 |
| O9-B8-O10 | 120.1 |
| B8-O10-C11 | 127.8 |

C[P@@](CC(N)=O)[C@@H]1CCN[C@H]2C[C@H](CO)N[C@H]21:

| bond | length (Å) |
| --- | --- |
| C1-P2 | 1.834 |
| P2-C3 | 1.865 |
| C3-C4 | 1.506 |
| C4-N5 | 1.366 |
| C4=O6 | 1.217 |
| P2-C7 | 1.863 |
| C7-C8 | 1.535 |
| C8-C9 | 1.527 |
| C9-N10 | 1.457 |
| N10-C11 | 1.460 |
| C11-C12 | 1.520 |
| C12-C13 | 1.538 |
| C13-C14 | 1.523 |
| C14-O15 | 1.412 |
| C13-N16 | 1.483 |
| N16-C17 | 1.476 |
| C17-C7 | 1.529 |
| C17-C11 | 1.538 |

| angle | value (degrees) |
| --- | --- |
| C1-P2-C3 | 100.0 |
| C1-P2-C7 | 100.7 |
| C3-P2-C7 | 100.5 |
| P2-C3-C4 | 115.2 |
| C3-C4-N5 | 115.7 |
| C3-C4-O6 | 122.6 |
| N5-C4-O6 | 121.6 |
| P2-C7-C8 | 110.5 |
| P2-C7-C17 | 110.2 |
| C8-C7-C17 | 110.8 |
| C7-C8-C9 | 111.7 |
| C8-C9-N10 | 113.1 |
| C9-N10-C11 | 112.4 |
| N10-C11-C12 | 110.0 |

C[P@@](CC(N)=O)[C@H]1CCN[C@@H]2C[C@H](CO)N[C@H]21:

| bond | length (Å) |
| --- | --- |
| C1-P2 | 1.836 |
| P2-C3 | 1.868 |
| C3-C4 | 1.506 |
| C4-N5 | 1.364 |
| C4=O6 | 1.218 |
| P2-C7 | 1.866 |
| C7-C8 | 1.539 |
| C8-C9 | 1.524 |
| C9-N10 | 1.465 |
| N10-C11 | 1.450 |
| C11-C12 | 1.521 |
| C12-C13 | 1.550 |
| C13-C14 | 1.517 |
| C14-O15 | 1.410 |
| C13-N16 | 1.490 |
| N16-C17 | 1.467 |
| C17-C7 | 1.524 |
| C17-C11 | 1.524 |

| angle | value (degrees) |
| --- | --- |
| C1-P2-C3 | 100.7 |
| C1-P2-C7 | 101.9 |
| C3-P2-C7 | 98.8 |
| P2-C3-C4 | 113.9 |
| C3-C4-N5 | 115.2 |
| C3-C4-O6 | 123.1 |
| N5-C4-O6 | 121.6 |
| P2-C7-C8 | 114.6 |
| P2-C7-C17 | 110.8 |
| C8-C7-C17 | 106.0 |
| C7-C8-C9 | 113.7 |
| C8-C9-N10 | 109.9 |
| C9-N10-C11 | 108.7 |
| N10-C11-C12 | 117.0 |

NC[C@@H]1C(=O)OC[C@H]1N:

| bond | length (Å) |
| --- | --- |
| N1-C2 | 1.460 |
| C2-C3 | 1.518 |
| C3-C4 | 1.515 |
| C4=O5 | 1.198 |
| C4-O6 | 1.355 |
| O6-C7 | 1.437 |
| C7-C8 | 1.530 |
| C8-N9 | 1.449 |
| C8-C3 | 1.521 |

| angle | value (degrees) |
| --- | --- |
| N1-C2-C3 | 109.8 |
| C2-C3-C4 | 112.4 |
| C2-C3-C8 | 115.9 |
| C4-C3-C8 | 102.5 |
| C3-C4-O5 | 127.9 |
| C3-C4-O6 | 109.8 |
| O5-C4-O6 | 122.3 |
| C4-O6-C7 | 109.7 |
| O6-C7-C8 | 105.6 |
| C7-C8-N9 | 116.9 |
| C7-C8-C3 | 101.0 |
| N9-C8-C3 | 113.0 |

CP(C)C(=C=O)CCCO:

| bond | length (Å) |
| --- | --- |
| C1-P2 | 1.834 |
| P2-C3 | 1.833 |
| P2-C4 | 1.821 |
| C4=C5 | 1.312 |
| C5=O6 | 1.165 |
| C4-C7 | 1.516 |
| C7-C8 | 1.529 |
| C8-C9 | 1.520 |
| C9-O10 | 1.417 |

| angle | value (degrees) |
| --- | --- |
| C1-P2-C3 | 99.5 |
| C1-P2-C4 | 103.0 |
| C3-P2-C4 | 103.1 |
| P2-C4-C5 | 115.0 |
| P2-C4-C7 | 121.0 |
| C5-C4-C7 | 124.0 |
| C4-C5-O6 | 175.5 |
| C4-C7-C8 | 114.1 |
| C7-C8-C9 | 113.9 |
| C8-C9-O10 | 112.7 |